Bond dissociation enthalpies of COc1cccc(C(=O)NCC(N)=O)c1, computed (gas phase, 298.15 K, from a machine-learned potential, ±3 kJ/mol):

bond: radicals formed, bond dissociation enthalpy (kJ/mol)
C-O: [CH3] + NC(=O)CNC(=O)c1cccc([O])c1, 279.8
C-C: [CH2]NC(=O)c1cccc(OC)c1 + N[C]=O, 343.4
C-H: COc1cccc(C(=O)N[CH]C(N)=O)c1 + [H], 355.8
C-N: COc1cccc(C([NH])=O)c1 + [CH2]C(N)=O, 389.1
C-N: COc1cccc([C]=O)c1 + [NH]CC(N)=O, 401.7
C-H: [CH2]Oc1cccc(C(=O)NCC(N)=O)c1 + [H], 411.6
C-N: COc1cccc(C(=O)NC[C]=O)c1 + [NH2], 424.5
C-O: C[O] + NC(=O)CNC(=O)c1c[c]ccc1, 430.0
C-C: COc1c[c]ccc1 + NC(=O)CN[C]=O, 430.7
N-H: COc1cccc(C(=O)[N]CC(N)=O)c1 + [H], 448.2
C-H: COc1[c]c(C(=O)NCC(N)=O)ccc1 + [H], 467.8
C-H: COc1cc[c]c(C(=O)NCC(N)=O)c1 + [H], 468.2
C-H: COc1c[c]cc(C(=O)NCC(N)=O)c1 + [H], 472.8
C-H: COc1[c]ccc(C(=O)NCC(N)=O)c1 + [H], 474.8
N-H: COc1cccc(C(=O)NCC([NH])=O)c1 + [H], 481.5